## Calculated bonds broken and formed (gas phase, 298.15 K, bond dissociation enthalpies in kcal/mol, ±0.5 kcal/mol)

O=C=CC=C[N+](=O)[O-] + hydrogen ([H][H]) -> C=C[N+](=O)[O-] + ketene (C=C=O)
Broken: C-C in O=C=CC=C[N+](=O)[O-] 111.4, H-H in hydrogen ([H][H]) 104.1
Formed: C-H in C=C[N+](=O)[O-] 113.9, C-H in ketene (C=C=O) 106.0
ΔH = 215.5 - 219.9 = -4.4 kcal/mol

C=CC=CC=CBr + chloromethane (CCl) -> CC=CBr + C=CC=CCl
Broken: C-C in C=CC=CC=CBr 117.5, C-Cl in chloromethane (CCl) 83.6
Formed: C-C in CC=CBr 101.3, C-Cl in C=CC=CCl 95.9
ΔH = 201.1 - 197.2 = 3.9 kcal/mol